Computed bond strengths (gas phase, 298.15 K, ±0.5 kcal/mol)

**CC1CC(=O)N(C(N)=O)C1**

bond	radicals formed	bond dissociation enthalpy (kcal/mol)
N-H	CC1CC(=O)N(C([NH])=O)C1 + hydrogen atom, [H]	115.6
C-N	CC1CC(=O)N([C]=O)C1 + amino radical, [NH2]	105.4
C-N	CC1C[N]C(=O)C1 + N[C]=O	103.9
C-H	[CH2]C1CC(=O)N(C(N)=O)C1 + hydrogen atom, [H]	102.0
C-H	C[C]1CC(=O)N(C(N)=O)C1 + hydrogen atom, [H]	96.3
C-H	CC1[CH]N(C(N)=O)C(=O)C1 + hydrogen atom, [H]	95.5
C-H	CC1[CH]C(=O)N(C(N)=O)C1 + hydrogen atom, [H]	94.8
C-C	methyl radical, [CH3] + NC(=O)N1C[CH]CC1=O	88.3

**COP(=O)(OC)OCS**

bond	radicals formed	bond dissociation enthalpy (kcal/mol)
O-P	methoxy radical, C[O] + CO[P](=O)OCS	113.4
O-P	CO[P](=O)OC + [O]CS	112.6
C-H	[CH2]OP(=O)(OC)OCS + hydrogen atom, [H]	100.6
C-H	COP(=O)(OC)O[CH]S + hydrogen atom, [H]	98.1
C-O	methyl radical, [CH3] + COP([O])(=O)OCS	92.6
S-H	COP(=O)(OC)OC[S] + hydrogen atom, [H]	88.3
C-O	COP([O])(=O)OC + [CH2]S	86.1
C-S	[CH2]OP(=O)(OC)OC + sulfanyl radical, [SH]	75.6

**NCc1cc[nH]c1Cl**

bond	radicals formed	bond dissociation enthalpy (kcal/mol)
C-H	NCc1c[c][nH]c1Cl + hydrogen atom, [H]	119.8
C-H	NCc1[c]c[nH]c1Cl + hydrogen atom, [H]	119.2
C-C	[CH2]N + Clc1[c]cc[nH]1	103.3
C-Cl	NCc1[c][nH]cc1 + chlorine atom, [Cl]	102.4
N-H	[NH]Cc1cc[nH]c1Cl + hydrogen atom, [H]	100.4
N-H	NCC1=C(Cl)[N]C=C1 + hydrogen atom, [H]	88.4
C-H	N[CH]c1cc[nH]c1Cl + hydrogen atom, [H]	83.1
C-N	amino radical, [NH2] + [CH2]c1cc[nH]c1Cl	73.5